Bond strengths of CS(=O)(=O)C=CN (calculated, isolated molecules, 298.15 K, ±1.8 kJ/mol)

bond	radicals formed	bond dissociation enthalpy (kJ/mol)
C-H	CS(=O)(=O)[C]=CN + [H] (hydrogen atom)	480.1
C-N	[CH]=CS(C)(=O)=O + [NH2] (amino radical)	456.6
C-H	CS(=O)(=O)C=[C]N + [H] (hydrogen atom)	449.1
C-H	[CH2]S(=O)(=O)C=CN + [H] (hydrogen atom)	431.8
N-H	CS(=O)(=O)C=C[NH] + [H] (hydrogen atom)	406.0
C-S	C[S](=O)=O + [CH]=CN	371.5
C-S	[CH3] (methyl radical) + NC=C[S](=O)=O	296.8